**Computed conformers (isolated molecules, atoms numbered as in the SMILES, hydrogens last, from a machine-learned potential, ±0.004 eV)**

**CC(C)(Cc1ccccc1)C(=O)O**

conformer: shape | energy above the lowest (eV)
1: C1-C2-C4-C5 -58°; C2-C4-C5-C6 92°; C1-C2-C11-O12 169°; C2-C11-O13-H27 -178° | 0.000
2: C1-C2-C4-C5 60°; C2-C4-C5-C6 -91°; C1-C2-C11-O12 4°; C2-C11-O13-H27 -179° | 0.020
3: C1-C2-C4-C5 63°; C2-C4-C5-C6 90°; C1-C2-C11-O12 120°; C2-C11-O13-H27 180° | 0.023

**C=C/C=C/C=N**

1: C1-C2-C3-C4 -180°; C3-C4-C5-N6 180° | 0.000
2: C1-C2-C3-C4 -180°; C3-C4-C5-N6 -180° | 0.035
3: C1-C2-C3-C4 -180°; C3-C4-C5-N6 0° | 0.106
4: C1-C2-C3-C4 -28°; C3-C4-C5-N6 -179° | 0.132
5: C1-C2-C3-C4 -180°; C3-C4-C5-N6 0° | 0.164

**CN(C)COC(=O)[C@@H](N)S**

1: C1-N2-C4-O5 64°; N2-C4-O5-C6 -180°; C4-O5-C6-O7 -4°; O5-C6-C8-N9 142°; C6-C8-N9-H20 166° | 0.000
2: C1-N2-C4-O5 -65°; N2-C4-O5-C6 -172°; C4-O5-C6-O7 -4°; O5-C6-C8-N9 144°; C6-C8-N9-H20 166° | 0.089
3: C1-N2-C4-O5 64°; N2-C4-O5-C6 154°; C4-O5-C6-O7 4°; O5-C6-C8-N9 -35°; C6-C8-N9-H20 176° | 0.090
4: C1-N2-C4-O5 65°; N2-C4-O5-C6 -169°; C4-O5-C6-O7 -4°; O5-C6-C8-N9 170°; C6-C8-N9-H20 -81° | 0.103
5: C1-N2-C4-O5 65°; N2-C4-O5-C6 -169°; C4-O5-C6-O7 -4°; O5-C6-C8-N9 177°; C6-C8-N9-H20 -30° | 0.137

**CC(C)(CC(F)(F)F)[C@@H]1NC[C@@H]2CCC[C@@H]2N1**

1: C1-C2-C4-C5 79°; C2-C4-C5-F6 70°; C1-C2-C9-N10 -174°; C2 on C9 equatorial; C13 on C12 axial; C15 on C16 equatorial | 0.000
2: C1-C2-C4-C5 -45°; C2-C4-C5-F6 -172°; C1-C2-C9-N10 -55°; C2 on C9 equatorial; C13 on C12 axial; C15 on C16 equatorial | 0.001
3: C1-C2-C4-C5 -175°; C2-C4-C5-F6 -56°; C1-C2-C9-N10 64°; C2 on C9 equatorial; C13 on C12 axial; C15 on C16 equatorial | 0.022
4: C1-C2-C4-C5 45°; C2-C4-C5-F6 170°; C1-C2-C9-N10 -57°; C2 on C9 equatorial; C13 on C12 axial; C15 on C16 equatorial | 0.036
5: C1-C2-C4-C5 66°; C2-C4-C5-F6 65°; C1-C2-C9-N10 65°; C2 on C9 equatorial; C13 on C12 axial; C15 on C16 equatorial | 0.044

**C=C[C@@H](O/C=C/CC)C(F)F**

1: C1-C2-C3-O4 -2°; C2-C3-O4-C5 -84°; C3-O4-C5-C6 8°; C5-C6-C7-C8 116°; C2-C3-C9-F10 62° | 0.000
2: C1-C2-C3-O4 -3°; C2-C3-O4-C5 -82°; C3-O4-C5-C6 170°; C5-C6-C7-C8 -118°; C2-C3-C9-F10 171° | 0.001
3: C1-C2-C3-O4 -6°; C2-C3-O4-C5 -79°; C3-O4-C5-C6 -172°; C5-C6-C7-C8 2°; C2-C3-C9-F10 53° | 0.021
4: C1-C2-C3-O4 2°; C2-C3-O4-C5 -151°; C3-O4-C5-C6 -169°; C5-C6-C7-C8 -1°; C2-C3-C9-F10 57° | 0.025
5: C1-C2-C3-O4 6°; C2-C3-O4-C5 -155°; C3-O4-C5-C6 -146°; C5-C6-C7-C8 117°; C2-C3-C9-F10 -53° | 0.058

**CC(=O)[C@@]1(CC[C@@H](C)n2cnnn2)C[C@@H]1COCN**

1: C1-C2-C4-C5 176°; C2-C4-C5-C6 -84°; C4-C5-C6-C7 59°; C5-C6-C7-C8 161°; C6-C7-N9-C10 133° | 0.000
2: C1-C2-C4-C5 13°; C2-C4-C5-C6 81°; C4-C5-C6-C7 176°; C5-C6-C7-C8 -179°; C6-C7-N9-C10 107°; hydrogen bond N19-H···N11 2.28 Å | 0.002
3: C1-C2-C4-C5 31°; C2-C4-C5-C6 67°; C4-C5-C6-C7 65°; C5-C6-C7-C8 64°; C6-C7-N9-C10 108° | 0.139
4: C1-C2-C4-C5 27°; C2-C4-C5-C6 72°; C4-C5-C6-C7 176°; C5-C6-C7-C8 178°; C6-C7-N9-C10 -69° | 0.156
5: C1-C2-C4-C5 50°; C2-C4-C5-C6 84°; C4-C5-C6-C7 -78°; C5-C6-C7-C8 167°; C6-C7-N9-C10 -67° | 0.178